Calculated positions (bohr), relaxed molecules. Atoms in the order of the SMILES, hydrogens last

CC(C)/C=C\C=N/c1ccncc1:

atom x y z
C1 -2.598 4.972 4.319
C2 -2.926 3.901 1.658
C3 -3.886 5.947 -0.142
C4 -0.451 2.894 0.724
C5 0.140 0.516 0.064
C6 -1.613 -1.611 0.145
N7 -1.121 -3.899 -0.468
C8 1.303 -4.548 -1.322
C9 1.893 -4.510 -3.888
C10 4.281 -5.288 -4.638
N11 6.078 -6.097 -3.058
C12 5.469 -6.143 -0.607
C13 3.144 -5.407 0.353
H14 -1.953 3.526 5.635
H15 -4.381 5.738 5.012
H16 -1.210 6.497 4.314
H17 -4.323 2.389 1.730
H18 -4.155 5.207 -2.041
H19 -5.681 6.705 0.525
H20 -2.536 7.502 -0.245
H21 1.036 4.305 0.577
H22 2.038 0.110 -0.576
H23 -3.528 -1.256 0.785
H24 0.512 -3.891 -5.257
H25 4.783 -5.260 -6.622
H26 6.930 -6.803 0.665
H27 2.757 -5.498 2.355

O=C(CCCl)C[C@H]1CO1:

atom x y z
O1 1.345 2.012 -2.200
C2 -0.315 0.740 -1.263
C3 -2.111 1.785 0.686
C4 -1.475 4.475 1.389
Cl5 -3.695 5.647 3.644
C6 -0.647 -2.017 -1.967
C7 1.154 -3.654 -0.477
C8 3.732 -2.871 0.116
O9 1.779 -2.775 2.002
H10 -2.039 0.548 2.337
H11 -4.033 1.658 -0.059
H12 -1.547 5.719 -0.239
H13 0.384 4.606 2.243
H14 -2.580 -2.619 -1.584
H15 -0.269 -2.236 -3.979
H16 0.773 -5.664 -0.568
H17 4.391 -1.046 -0.527
H18 5.151 -4.305 0.439

C[S@](=O)/C=C\[C@@H]1CO1:

atom x y z
C1 1.476 3.824 -3.461
S2 2.913 1.039 -2.139
O3 1.710 -1.151 -3.397
C4 1.627 1.439 0.925
C5 0.212 -0.218 2.200
C6 -0.717 -2.709 1.375
C7 -3.221 -3.543 2.228
O8 -1.001 -4.476 3.426
H9 -0.564 3.592 -3.386
H10 2.122 3.943 -5.409
H11 2.083 5.483 -2.410
H12 2.239 3.181 1.812
H13 -0.322 0.275 4.117
H14 0.037 -3.492 -0.349
H15 -4.240 -4.907 1.097
H16 -4.357 -2.284 3.375

COc1ccc(CO[SiH2]CF)cc1:

atom x y z
C1 2.468 -7.034 -1.524
O2 1.447 -5.080 -3.039
C3 0.157 -3.224 -1.830
C4 -0.837 -1.327 -3.381
C5 -2.177 0.648 -2.328
C6 -2.563 0.794 0.286
C7 -3.875 3.040 1.412
O8 -2.367 5.269 1.259
Si9 0.528 5.424 2.361
C10 2.896 3.900 0.175
F11 5.318 4.550 1.053
C12 -1.575 -1.107 1.799
C13 -0.218 -3.121 0.770
H14 0.981 -8.051 -0.522
H15 3.826 -6.289 -0.164
H16 3.420 -8.309 -2.815
H17 -0.533 -1.457 -5.397
H18 -2.930 2.116 -3.538
H19 -5.617 3.459 0.401
H20 -4.347 2.658 3.386
H21 0.691 4.171 4.855
H22 1.139 8.124 2.570
H23 2.720 4.585 -1.762
H24 2.768 1.843 0.139
H25 -1.846 -1.024 3.825
H26 0.528 -4.564 2.003

O=C(O)N(O)[C@H]1CO1:

atom x y z
O1 4.008 -1.631 2.321
C2 1.745 -1.459 2.043
O3 0.047 -3.132 2.900
N4 0.624 0.555 0.872
O5 2.381 2.148 -0.302
C6 -1.667 0.253 -0.512
C7 -2.299 1.953 -2.572
O8 -1.511 -0.615 -3.036
H9 1.008 -4.441 3.723
H10 3.973 1.286 0.022
H11 -3.106 -0.619 0.640
H12 -0.938 3.367 -3.124
H13 -4.266 2.334 -2.975

C=CCP(C)(C)=O:

atom x y z
C1 0.349 4.302 -3.139
C2 0.525 1.791 -3.194
C3 1.725 0.251 -1.150
P4 -0.551 -1.863 0.312
C5 1.214 -3.435 2.762
C6 -2.716 0.180 1.958
O7 -1.773 -3.591 -1.505
H8 -0.563 5.332 -4.646
H9 1.123 5.390 -1.589
H10 -0.274 0.740 -4.759
H11 3.195 -0.973 -1.931
H12 2.584 1.460 0.284
H13 2.072 -2.087 4.060
H14 -0.060 -4.671 3.804
H15 2.682 -4.586 1.895
H16 -1.735 1.404 3.291
H17 -3.716 1.336 0.582
H18 -4.079 -0.983 2.970

CN(/C=C\c1ccccc1)CC1CC1:

atom x y z
C1 -2.109 1.959 2.013
N2 -1.284 -0.544 2.702
C3 1.216 -1.250 2.691
C4 3.256 -0.084 1.697
C5 3.341 1.978 -0.159
C6 1.802 1.951 -2.311
C7 1.962 3.859 -4.112
C8 3.682 5.824 -3.812
C9 5.256 5.851 -1.705
C10 5.092 3.946 0.093
C11 -3.181 -2.512 2.705
C12 -3.887 -3.446 0.106
C13 -4.794 -6.120 -0.182
C14 -2.226 -5.367 -1.150
H15 -3.849 2.368 3.042
H16 -2.472 2.202 -0.008
H17 -0.673 3.323 2.558
H18 1.540 -2.962 3.778
H19 5.068 -0.824 2.299
H20 0.517 0.385 -2.588
H21 0.761 3.793 -5.764
H22 3.808 7.303 -5.214
H23 6.613 7.360 -1.464
H24 6.316 3.981 1.730
H25 -4.858 -1.791 3.671
H26 -2.458 -4.101 3.809
H27 -4.759 -2.055 -1.113
H28 -4.870 -7.267 1.505
H29 -6.260 -6.501 -1.546
H30 -0.592 -6.012 -0.109
H31 -1.962 -5.248 -3.168

O=[N+]([O-])C#CCc1ccc(F)cc1:

atom x y z
O1 2.118 -1.233 8.732
N2 2.923 0.384 7.289
O3 4.963 1.460 7.450
C4 1.366 1.071 5.272
C5 0.022 1.670 3.541
C6 -1.575 2.362 1.396
C7 -1.054 0.707 -0.876
C8 0.760 1.410 -2.645
C9 1.275 -0.111 -4.722
C10 -0.055 -2.345 -4.984
F11 0.420 -3.821 -6.990
C12 -1.863 -3.108 -3.260
C13 -2.351 -1.561 -1.196
H14 -3.550 2.198 1.958
H15 -1.233 4.339 0.926
H16 1.784 3.164 -2.406
H17 2.670 0.410 -6.116
H18 -2.857 -4.866 -3.544
H19 -3.761 -2.127 0.173